Calculated forces (eV/Å, ±0.009) and positions (Å), distorted molecules. Atoms in the order of the SMILES, hydrogens last

C=NCc1ccc(N)cc1

Energy above the relaxed shape: 2.825 eV

atom,Fx (eV/Å),Fy (eV/Å),Fz (eV/Å),x (Å),y (Å),z (Å)
C1,0.027,0.006,-0.031,0.483,1.936,3.149
N2,-0.076,-0.086,-0.030,-0.109,1.953,2.029
C3,0.419,-0.289,-0.084,0.723,1.769,0.847
C4,-5.476,4.425,1.409,0.262,0.580,0.047
C5,14.281,1.080,3.891,0.842,-0.434,-0.429
C6,-3.406,-4.953,-3.748,0.737,-1.504,-1.096
C7,-0.766,-1.262,-0.905,-0.599,-1.630,-1.470
N8,-0.144,0.147,-0.033,-1.042,-2.757,-2.172
C9,-0.242,0.074,-0.013,-1.503,-0.642,-1.071
C10,-1.425,0.871,0.218,-1.076,0.445,-0.326
H11,0.004,0.008,-0.011,-0.100,2.064,4.054
H12,-0.009,-0.004,0.003,1.563,1.795,3.249
H13,-0.029,-0.073,-0.032,0.625,2.676,0.246
H14,0.032,-0.075,-0.040,1.782,1.652,1.107
H15,-3.222,-0.212,-0.870,2.197,-0.333,-0.060
H16,0.238,0.426,0.321,1.450,-2.265,-1.387
H17,-0.002,-0.005,0.014,-0.331,-3.192,-2.736
H18,-0.035,-0.057,-0.004,-1.879,-2.599,-2.708
H19,0.035,-0.004,0.006,-2.547,-0.733,-1.344
H20,-0.206,-0.018,-0.057,-1.790,1.196,-0.015

C=CC[C@@H](O)/C=C\CCO

Energy above the relaxed shape: 4.195 eV

atom,Fx (eV/Å),Fy (eV/Å),Fz (eV/Å),x (Å),y (Å),z (Å)
C1,-1.558,-4.968,-12.836,-2.512,0.054,-2.871
C2,-0.153,2.242,9.942,-2.403,0.557,-1.780
C3,4.136,4.513,1.426,-1.303,1.350,-1.356
C4,-4.873,5.642,1.136,-0.294,0.716,-0.193
O5,-1.527,0.638,-1.383,-1.124,0.678,1.019
C6,7.547,-1.853,3.866,0.151,-0.520,-0.560
C7,-1.562,-0.632,-0.316,1.329,-0.995,0.004
C8,3.989,-0.990,-1.199,2.113,-0.287,1.044
C9,-2.439,-0.347,-3.132,2.045,-0.767,2.489
O10,4.120,4.366,-7.348,0.656,-0.321,2.811
H11,-0.790,-0.109,2.688,-1.884,0.283,-3.866
H12,0.799,0.981,1.220,-3.310,-0.668,-3.251
H13,-0.142,-0.011,-1.053,-3.003,0.286,-0.880
H14,0.425,-2.860,-0.779,-1.594,2.471,-0.950
H15,-0.952,-0.371,0.974,-0.585,1.579,-2.222
H16,0.302,-0.958,-0.753,0.393,1.552,0.050
H17,1.174,-0.434,-0.185,-0.779,0.246,1.792
H18,-3.011,-3.124,-4.126,-0.182,-1.154,-1.204
H19,-1.032,1.264,0.062,1.778,-2.010,-0.247
H20,-0.759,-0.011,0.798,3.174,-0.500,0.667
H21,-0.874,1.489,0.277,2.163,0.758,0.932
H22,0.430,1.192,1.362,2.008,-1.891,2.306
H23,-0.619,-0.393,0.238,2.858,-0.329,3.080
H24,-2.630,-5.263,9.118,0.514,-0.756,3.504

C=CN1C[C@@H]1C

Energy above the relaxed shape: 7.825 eV

atom,Fx (eV/Å),Fy (eV/Å),Fz (eV/Å),x (Å),y (Å),z (Å)
C1,-6.745,10.018,1.426,-0.348,1.847,1.082
C2,-5.714,-14.399,-1.273,-0.552,0.682,1.120
N3,2.179,6.695,6.368,0.238,-0.470,0.880
C4,0.601,-9.078,7.083,1.467,-0.156,-0.036
C5,4.362,-2.208,-7.141,0.358,-1.260,-0.097
C6,-9.628,9.285,10.547,-0.245,-1.016,-1.367
H7,1.878,-1.999,0.088,-1.285,2.593,1.180
H8,7.600,4.393,-1.539,0.368,2.404,0.909
H9,1.483,0.579,0.539,-1.644,0.324,1.142
H10,-0.845,6.845,-4.464,1.497,0.657,-0.490
H11,-0.330,-0.067,0.084,2.410,-0.408,0.445
H12,-0.138,0.250,0.630,0.674,-2.307,-0.014
H13,1.429,-7.905,-10.561,-0.212,-1.571,-2.047
H14,1.728,1.465,-2.161,-1.452,-1.620,-0.784
H15,2.137,-3.873,0.375,-0.771,0.195,-1.548